# Computed conformers (isolated molecules, atoms numbered as in the SMILES, hydrogens last, from a machine-learned potential, ±0.4 kJ/mol)

## C#CCc1nccc(OC(C)=O)n1

| conformer | shape | relative energy (kJ/mol) |
| --- | --- | --- |
| 1 | C2-C3-C4-N5 -96°; C7-C8-O9-C10 -47°; C8-O9-C10-C11 177° | 0.00 |
| 2 | C2-C3-C4-N5 95°; C7-C8-O9-C10 -45°; C8-O9-C10-C11 179° | 0.23 |
| 3 | C2-C3-C4-N5 126°; C7-C8-O9-C10 -154°; C8-O9-C10-C11 36° | 6.36 |

## CC(=O)NN1CCO[C@@H](N)C1

| conformer | shape | relative energy (kJ/mol) |
| --- | --- | --- |
| 1 | C1-C2-N4-N5 -2°; C2-N4-N5-C6 120°; O8-C9-N10-H21 57°; N4 on N5 equatorial; N10 on C9 equatorial | 0.00 |
| 2 | C1-C2-N4-N5 180°; C2-N4-N5-C6 -63°; O8-C9-N10-H21 -59°; N4 on N5 equatorial; N10 on C9 equatorial | 0.84 |
| 3 | C1-C2-N4-N5 -172°; C2-N4-N5-C6 79°; O8-C9-N10-H21 55°; N4 on N5 equatorial; N10 on C9 equatorial | 8.54 |
| 4 | C1-C2-N4-N5 1°; C2-N4-N5-C6 118°; O8-C9-N10-H21 -55°; N4 on N5 equatorial; N10 on C9 equatorial | 16.08 |
| 5 | C1-C2-N4-N5 1°; C2-N4-N5-C6 117°; O8-C9-N10-H21 -163°; N4 on N5 equatorial; N10 on C9 equatorial | 16.84 |

## CC(=O)Nc1ccc(CO)nn1

| conformer | shape | relative energy (kJ/mol) |
| --- | --- | --- |
| 1 | C1-C2-N4-C5 178°; C2-N4-C5-C6 1°; C7-C8-C9-O10 -180°; C8-C9-O10-H21 0°; hydrogen bond O10-H···N11 1.99 Å | 0.00 |
| 2 | C1-C2-N4-C5 178°; C2-N4-C5-C6 4°; C7-C8-C9-O10 179°; C8-C9-O10-H21 1°; hydrogen bond O10-H···N11 1.99 Å | 0.04 |
| 3 | C1-C2-N4-C5 176°; C2-N4-C5-C6 3°; C7-C8-C9-O10 1°; C8-C9-O10-H21 180° | 7.26 |
| 4 | C1-C2-N4-C5 1°; C2-N4-C5-C6 180°; C7-C8-C9-O10 180°; C8-C9-O10-H21 0°; hydrogen bond O10-H···N11 1.99 Å | 19.77 |
| 5 | C1-C2-N4-C5 0°; C2-N4-C5-C6 -2°; C7-C8-C9-O10 -180°; C8-C9-O10-H21 -1°; hydrogen bond O10-H···N11 2.00 Å | 25.33 |

## COC(=O)OB(O)CCc1c(C)cc([N+](=O)[O-])c(Br)c1Cl

| conformer | shape | relative energy (kJ/mol) |
| --- | --- | --- |
| 1 | C1-O2-C3-O4 0°; O2-C3-O5-B6 180°; C3-O5-B6-O7 0°; O5-B6-O7-H25 1°; O5-B6-C8-C9 178°; hydrogen bond O7-H···O4 1.86 Å | 0.00 |
| 2 | C1-O2-C3-O4 -1°; O2-C3-O5-B6 -180°; C3-O5-B6-O7 -1°; O5-B6-O7-H25 1°; O5-B6-C8-C9 178°; hydrogen bond O7-H···O4 1.86 Å | 0.21 |
| 3 | C1-O2-C3-O4 0°; O2-C3-O5-B6 -180°; C3-O5-B6-O7 0°; O5-B6-O7-H25 -1°; O5-B6-C8-C9 -48°; hydrogen bond O7-H···O4 1.87 Å | 3.03 |
| 4 | C1-O2-C3-O4 1°; O2-C3-O5-B6 -167°; C3-O5-B6-O7 -167°; O5-B6-O7-H25 2°; O5-B6-C8-C9 59° | 15.47 |
| 5 | C1-O2-C3-O4 1°; O2-C3-O5-B6 -165°; C3-O5-B6-O7 -172°; O5-B6-O7-H25 1°; O5-B6-C8-C9 170° | 15.47 |

## CN(/C=C/[N+](=O)[O-])CC=O

| conformer | shape | relative energy (kJ/mol) |
| --- | --- | --- |
| 1 | C1-N2-C3-C4 6°; C3-C4-N5-O6 0°; C1-N2-C8-C9 68°; N2-C8-C9-O10 2° | 0.00 |
| 2 | C1-N2-C3-C4 -164°; C3-C4-N5-O6 -178°; C1-N2-C8-C9 79°; N2-C8-C9-O10 -5° | 1.82 |
| 3 | C1-N2-C3-C4 -3°; C3-C4-N5-O6 1°; C1-N2-C8-C9 -69°; N2-C8-C9-O10 134° | 4.90 |
| 4 | C1-N2-C3-C4 -168°; C3-C4-N5-O6 1°; C1-N2-C8-C9 84°; N2-C8-C9-O10 -162° | 6.77 |

## COC(=O)OB(O)[C@@H]1C[C@@H]1[Si@](C)(CCCO)CNO

| conformer | shape | relative energy (kJ/mol) |
| --- | --- | --- |
| 1 | C1-O2-C3-O4 -1°; O2-C3-O5-B6 -24°; C3-O5-B6-O7 12°; O5-B6-O7-H23 2°; O5-B6-C8-C9 -174°; hydrogen bond O16-H···O4 2.18 Å | 0.00 |
| 2 | C1-O2-C3-O4 180°; O2-C3-O5-B6 -180°; C3-O5-B6-O7 3°; O5-B6-O7-H23 -2°; O5-B6-C8-C9 -162°; hydrogen bond O7-H···O4 1.83 Å | 1.07 |
| 3 | C1-O2-C3-O4 -4°; O2-C3-O5-B6 -153°; C3-O5-B6-O7 -169°; O5-B6-O7-H23 0°; O5-B6-C8-C9 157° | 2.28 |
| 4 | C1-O2-C3-O4 -1°; O2-C3-O5-B6 -158°; C3-O5-B6-O7 -174°; O5-B6-O7-H23 177°; O5-B6-C8-C9 166° | 4.09 |